Computed positions (Å), relaxed molecules. Atoms in no particular order

atom,x (Å),y (Å),z (Å)
O1,2.087,1.301,0.050
H2,-0.220,-1.565,-1.113
H3,-0.582,1.474,-0.880
H4,-0.875,0.857,1.404
H5,0.857,2.519,1.173
H6,-1.562,0.582,-2.913
H7,-0.127,-2.557,2.587
C8,-0.681,-0.599,-1.282
H9,-1.556,-1.232,-3.199
C10,0.383,-0.861,1.448
C11,1.200,1.485,1.168
H12,-1.379,-1.197,2.551
O13,1.922,0.535,-2.051
H14,1.341,-1.270,1.141
C15,1.408,0.776,-0.999
C16,-1.459,-0.412,-2.500
H17,1.768,1.282,2.071
C18,0.044,0.507,0.938
O19,-2.109,-0.616,-1.238
C20,-0.414,-1.576,2.238
C21,-0.043,0.566,-0.594

Bonds of each atom but hydrogen, with their lengths:
O1: C11 1.439, C15 1.355
C8: H2 1.084, C16 1.457, O19 1.429, C21 1.496
C10: H14 1.086, C18 1.499, C20 1.331
C11: O1 1.439, H5 1.089, H17 1.086, C18 1.532
O13: C15 1.195
C15: O1 1.355, O13 1.195, C21 1.521
C16: H6 1.081, C8 1.457, H9 1.082, O19 1.434
C18: H4 1.088, C10 1.499, C11 1.532, C21 1.536
O19: C8 1.429, C16 1.434
C20: H7 1.080, C10 1.331, H12 1.083
C21: H3 1.094, C8 1.496, C15 1.521, C18 1.536

Double bonds: C10=C20, O13=C15

SMILES: C=C[C@H]1COC(=O)[C@H]1[C@@H]1CO1

Atoms in the order of the SMILES: C20, C10, C18, C11, O1, C15, O13, C21, C8, C16, O19


atom,x (Å),y (Å),z (Å)
C1,-0.340,0.168,0.678
H2,0.802,-1.272,-0.369
H3,-1.591,1.045,2.858
C4,0.309,-0.310,-0.401
H5,-0.822,1.134,0.605
C6,0.172,-1.836,2.170
C7,-0.465,-0.488,1.972
H8,-1.223,-0.407,3.946
H9,1.567,1.647,-4.349
H10,-0.119,1.257,-4.688
C11,0.462,0.988,-2.683
F12,-0.318,-2.742,1.310
H13,0.286,2.745,-3.829
F14,1.497,-1.790,1.974
C15,-1.129,0.078,2.989
C16,0.554,1.697,-3.954
F17,-0.024,-2.320,3.397
C18,0.381,0.404,-1.627

Bonds of each atom but hydrogen, with their lengths:
C1: C4 1.347, H5 1.082, C7 1.456
C4: C1 1.347, H2 1.081, C18 1.421
C6: C7 1.504, F12 1.342, F14 1.340, F17 1.333
C7: C1 1.456, C6 1.504, C15 1.340
C11: C16 1.458, C18 1.209
F12: C6 1.342
F14: C6 1.340
C15: H3 1.080, C7 1.340, H8 1.077
C16: H9 1.088, H10 1.089, C11 1.458, H13 1.089
F17: C6 1.333
C18: C4 1.421, C11 1.209

Double bonds: C1=C4, C7=C15
Triple bond: C11#C18

SMILES: C=C(/C=C/C#CC)C(F)(F)F

Atoms in the order of the SMILES: C15, C7, C1, C4, C18, C11, C16, C6, F14, F12, F17


atom,x (Å),y (Å),z (Å)
O1,-2.510,1.435,-0.935
H2,-1.311,-1.169,2.619
H3,1.115,-0.447,2.867
H4,-0.929,-0.627,-1.297
F5,0.233,-1.863,-2.976
C6,-0.355,1.012,0.067
C7,1.097,-0.027,1.862
H8,-0.933,-1.642,0.967
C9,1.285,-1.074,-2.755
C10,-0.321,0.372,1.479
H11,0.414,1.791,0.050
C12,1.046,-0.071,-1.678
H13,1.771,0.830,1.840
C14,-1.684,1.712,-0.102
C15,-0.111,0.030,-1.032
H16,-2.287,-0.557,1.282
H17,1.890,0.572,-1.469
F18,2.324,-1.868,-2.449
H19,1.484,-0.781,1.176
C20,-1.273,-0.815,1.590
F21,1.589,-0.477,-3.916
H22,-1.874,2.514,0.636
H23,-0.657,1.148,2.175

Bonds of each atom but hydrogen, with their lengths:
O1: C14 1.205
F5: C9 1.333
C6: C10 1.551, H11 1.095, C14 1.512, C15 1.494
C7: H3 1.089, C10 1.522, H13 1.091, H19 1.090
C9: F5 1.333, C12 1.491, F18 1.343, F21 1.340
C10: C6 1.551, C7 1.522, C20 1.526, H23 1.095
C12: C9 1.491, C15 1.329, H17 1.081
C14: O1 1.205, C6 1.512, H22 1.106
C15: H4 1.082, C6 1.494, C12 1.329
F18: C9 1.343
C20: H2 1.089, H8 1.090, C10 1.526, H16 1.091
F21: C9 1.340

Double bonds: O1=C14, C12=C15

SMILES: CC(C)[C@H](C=O)/C=C/C(F)(F)F

Atoms in the order of the SMILES: C20, C10, C7, C6, C14, O1, C15, C12, C9, F5, F18, F21


atom,x (Å),y (Å),z (Å)
H1,-0.304,-0.033,1.455
C2,-1.429,1.227,0.473
C3,-0.344,2.035,-0.169
H4,-0.718,0.011,-2.054
C5,0.707,-2.753,0.449
C6,-2.603,2.087,0.886
H7,-2.241,2.869,1.562
C8,0.419,1.620,-1.185
H9,3.944,-1.787,0.254
C10,0.322,0.266,-1.849
H11,-3.174,0.784,2.166
O12,-3.615,1.316,1.498
H13,-0.146,3.005,0.273
H14,1.207,2.277,-1.532
H15,0.835,0.301,-2.810
H16,-3.042,2.563,0.011
C17,0.143,-1.790,-0.385
C18,2.877,-1.790,0.079
H19,2.515,-3.500,1.331
H20,2.941,-0.081,-1.212
O21,-0.974,0.618,1.686
C22,0.936,-0.815,-0.990
H23,-1.792,0.454,-0.208
H24,-0.924,-1.799,-0.569
C25,2.076,-2.754,0.684
H26,0.075,-3.501,0.908
C27,2.311,-0.831,-0.750

Bonds of each atom but hydrogen, with their lengths:
C2: C3 1.497, C6 1.513, O21 1.432, H23 1.092
C3: C2 1.497, C8 1.337, H13 1.084
C5: C17 1.393, C25 1.389, H26 1.081
C6: C2 1.513, H7 1.095, O12 1.412, H16 1.089
C8: C3 1.337, C10 1.511, H14 1.083
C10: H4 1.090, C8 1.511, H15 1.090, C22 1.511
O12: C6 1.412, H11 0.961
C17: C5 1.393, C22 1.395, H24 1.083
C18: H9 1.081, C25 1.392, C27 1.388
O21: H1 0.962, C2 1.432
C22: C10 1.511, C17 1.395, C27 1.396
C25: C5 1.389, C18 1.392, H19 1.081
C27: C18 1.388, H20 1.083, C22 1.396

Double bond: C3=C8
Aromatic bonds: C5:C17, C5:C25, C17:C22, C18:C25, C18:C27, C22:C27

SMILES: OC[C@H](O)/C=C\Cc1ccccc1

Atoms in the order of the SMILES: O12, C6, C2, O21, C3, C8, C10, C22, C17, C5, C25, C18, C27


atom,x (Å),y (Å),z (Å)
O1,-1.458,-0.795,1.896
H2,-0.286,0.902,2.277
H3,-3.180,0.293,1.295
H4,1.267,1.023,0.550
N5,1.029,-0.569,-0.719
H6,0.541,-1.776,0.970
H7,0.534,-2.082,-2.059
C8,0.567,0.730,-0.246
C9,1.402,-1.473,0.366
C10,0.765,1.758,-1.370
O11,0.098,2.752,-1.473
H12,-0.222,-0.523,-2.406
H13,-2.664,0.532,3.048
C14,0.062,-1.210,-1.611
O15,1.773,1.458,-2.184
H16,-0.840,-1.517,-1.079
H17,1.858,-2.363,-0.061
C18,-2.386,0.287,2.031
N19,-0.800,0.802,0.202
H20,-1.214,1.675,-0.098
H21,2.136,-0.987,1.008
H22,2.043,0.557,-1.908
C23,-1.026,0.528,1.570

Bonds of each atom but hydrogen, with their lengths:
O1: C18 1.432, C23 1.429
N5: C8 1.458, C9 1.461, C14 1.463
C8: H4 1.100, N5 1.458, C10 1.536, N19 1.440
C9: N5 1.461, H6 1.095, H17 1.087, H21 1.090
C10: C8 1.536, O11 1.201, O15 1.330
O11: C10 1.201
C14: N5 1.463, H7 1.088, H12 1.088, H16 1.091
O15: C10 1.330, H22 0.980
C18: O1 1.432, H3 1.083, H13 1.082, C23 1.456
N19: C8 1.440, H20 1.012, C23 1.413
C23: O1 1.429, H2 1.090, C18 1.456, N19 1.413

Double bond: C10=O11

SMILES: CN(C)[C@H](N[C@H]1CO1)C(=O)O

Atoms in the order of the SMILES: C14, N5, C9, C8, N19, C23, C18, O1, C10, O11, O15


atom,x (Å),y (Å),z (Å)
H1,-2.344,-1.014,0.540
H2,-0.363,-2.263,2.341
C3,-0.269,-0.519,-0.211
C4,-1.101,1.521,-1.241
H5,-0.541,-1.025,-1.139
C6,-0.452,-2.045,1.280
H7,1.048,0.374,-2.384
H8,1.437,-1.989,0.024
H9,-0.396,1.797,1.249
C10,0.071,0.938,-0.541
N11,0.418,1.675,0.662
C12,1.274,0.925,-1.476
H13,1.300,-0.732,1.281
Cl14,1.771,2.563,-1.968
N15,-2.051,1.951,-1.744
H16,-0.757,-2.947,0.753
C17,0.748,-1.363,0.587
H18,2.114,0.476,-0.955
H19,-1.329,-0.085,1.661
C20,-1.324,-0.836,0.871
H21,0.747,2.599,0.411

Bonds of each atom but hydrogen, with their lengths:
C3: H5 1.091, C10 1.532, C17 1.544, C20 1.544
C4: C10 1.484, N15 1.158
C6: H2 1.087, H16 1.088, C17 1.544, C20 1.546
C10: C3 1.532, C4 1.484, N11 1.453, C12 1.524
N11: H9 1.011, C10 1.453, H21 1.012
C12: H7 1.086, C10 1.524, Cl14 1.781, H18 1.086
Cl14: C12 1.781
N15: C4 1.158
C17: C3 1.544, C6 1.544, H8 1.088, H13 1.088
C20: H1 1.087, C3 1.544, C6 1.546, H19 1.090

Triple bond: C4#N15

SMILES: N#C[C@](N)(CCl)C1CCC1

Atoms in the order of the SMILES: N15, C4, C10, N11, C12, Cl14, C3, C20, C6, C17


atom,x (Å),y (Å),z (Å)
C1,0.464,-1.747,-0.020
H2,-2.238,1.321,1.036
C3,1.300,-1.360,-1.238
C4,0.567,-0.405,-2.133
C5,-0.221,-0.527,0.598
H6,-0.164,0.944,2.981
C7,-0.550,0.228,-1.768
H8,1.087,-2.238,0.727
C9,0.694,1.151,2.352
H10,2.246,-0.911,-0.921
H11,-1.009,2.186,0.110
H12,1.385,0.962,0.292
H13,0.976,-0.228,-3.120
H14,-0.783,-0.847,1.481
C15,-1.780,1.418,0.051
H16,-2.544,1.765,-0.645
H17,-1.038,0.892,-2.474
C18,0.807,0.468,1.066
C19,-1.197,0.086,-0.416
O20,1.596,0.052,2.189
H21,-2.031,-0.617,-0.517
H22,1.167,2.114,2.495
H23,-0.307,-2.458,-0.326
H24,1.572,-2.253,-1.802

Bonds of each atom but hydrogen, with their lengths:
C1: C3 1.527, C5 1.530, H8 1.090, H23 1.093
C3: C1 1.527, C4 1.500, H10 1.094, H24 1.091
C4: C3 1.500, C7 1.335, H13 1.083
C5: C1 1.530, H14 1.095, C18 1.505, C19 1.535
C7: C4 1.335, H17 1.085, C19 1.506
C9: H6 1.084, C18 1.460, O20 1.431, H22 1.082
C15: H2 1.091, H11 1.090, H16 1.090, C19 1.527
C18: C5 1.505, C9 1.460, H12 1.085, O20 1.434
C19: C5 1.535, C7 1.506, C15 1.527, H21 1.095
O20: C9 1.431, C18 1.434

Double bond: C4=C7

SMILES: C[C@H]1C=CCC[C@H]1[C@H]1CO1

Atoms in the order of the SMILES: C15, C19, C7, C4, C3, C1, C5, C18, C9, O20


atom,x (Å),y (Å),z (Å)
N1,0.739,-0.499,1.701
H2,2.127,-0.376,-0.755
C3,-0.958,1.174,-0.618
C4,0.893,-1.353,0.632
H5,0.648,-0.826,2.648
H6,-2.797,0.534,0.015
H7,-1.230,2.142,-0.200
O8,0.951,-2.554,0.685
C9,1.052,-0.473,-0.603
O10,0.288,1.717,2.111
H11,0.615,-2.472,-1.694
S12,0.336,-1.222,-2.088
H13,-1.909,-0.633,-0.705
N14,-1.863,0.164,-0.084
C15,0.491,0.816,1.342
H16,-0.986,1.261,-1.709
H17,1.119,1.710,-0.501
C18,0.480,0.889,-0.180

Bonds of each atom but hydrogen, with their lengths:
N1: C4 1.377, H5 1.006, C15 1.385
C3: H7 1.089, N14 1.457, H16 1.095, C18 1.530
C4: N1 1.377, O8 1.204, C9 1.525
O8: C4 1.204
C9: H2 1.090, C4 1.525, S12 1.811, C18 1.537
O10: C15 1.202
S12: C9 1.811, H11 1.340
N14: C3 1.457, H6 1.009, H13 1.011
C15: N1 1.385, O10 1.202, C18 1.524
C18: C3 1.530, C9 1.537, C15 1.524, H17 1.089

Double bonds: C4=O8, O10=C15

SMILES: NC[C@H]1C(=O)NC(=O)[C@H]1S

Atoms in the order of the SMILES: N14, C3, C18, C15, O10, N1, C4, O8, C9, S12